Computed enthalpies of homolysis (isolated molecules, 298.15 K, ±0.5 kcal/mol)

NC1COC(C(F)(F)F)C1

bond: radicals formed; enthalpy of homolysis (kcal/mol)
C-N: amino radical ([NH2]) + FC(F)(F)C1C[CH]CO1; 85.4
C-C: NC1C[CH]OC1 + F[C](F)F; 94.3
C-F: NC1COC([C](F)F)C1 + fluorine atom ([F]); 127.5
N-H: [NH]C1COC(C(F)(F)F)C1 + hydrogen atom ([H]); 100.7
C-H: N[C]1COC(C(F)(F)F)C1 + hydrogen atom ([H]); 92.8
C-H: NC1[CH]OC(C(F)(F)F)C1 + hydrogen atom ([H]); 95.3
C-H: NC1CO[C](C(F)(F)F)C1 + hydrogen atom ([H]); 94.3
C-H: NC1[CH]C(C(F)(F)F)OC1 + hydrogen atom ([H]); 99.4

NC1COC(Cc2ccccc2)C1

C-N: amino radical ([NH2]) + [CH]1COC(Cc2ccccc2)C1; 85.9
C-C: NC1C[CH]OC1 + benzyl radical ([CH2]c1ccccc1); 75.1
C-C: [CH2]C1CC(N)CO1 + phenyl radical ([c]1ccccc1); 105.5
N-H: [NH]C1COC(Cc2ccccc2)C1 + hydrogen atom ([H]); 100.2
C-H: N[C]1COC(Cc2ccccc2)C1 + hydrogen atom ([H]); 93.2
C-H: NC1[CH]OC(Cc2ccccc2)C1 + hydrogen atom ([H]); 94.7
C-H: NC1CO[C](Cc2ccccc2)C1 + hydrogen atom ([H]); 92.2
C-H: NC1COC([CH]c2ccccc2)C1 + hydrogen atom ([H]); 92.0
C-H: NC1COC(Cc2[c]cccc2)C1 + hydrogen atom ([H]); 113.2
C-H: NC1COC(Cc2c[c]ccc2)C1 + hydrogen atom ([H]); 112.6
C-H: NC1COC(Cc2cc[c]cc2)C1 + hydrogen atom ([H]); 112.9
C-H: NC1[CH]C(Cc2ccccc2)OC1 + hydrogen atom ([H]); 98.0

NC1COC(F)C1

C-N: amino radical ([NH2]) + FC1C[CH]CO1; 85.1
C-F: NC1C[CH]OC1 + fluorine atom ([F]); 117.3
N-H: [NH]C1COC(F)C1 + hydrogen atom ([H]); 101.1
C-H: N[C]1COC(F)C1 + hydrogen atom ([H]); 92.7
C-H: NC1[CH]OC(F)C1 + hydrogen atom ([H]); 96.6
C-H: NC1CO[C](F)C1 + hydrogen atom ([H]); 100.3
C-H: NC1[CH]C(F)OC1 + hydrogen atom ([H]); 100.3